Geometry and vibrations, calculated (isolated molecules, Å, at the energy minimum)

COC(=O)C(=O)CC(=O)CC#N, C7H7NO4

Vibrational wavenumbers, cm⁻¹: 25, 49, 60, 75, 115, 128, 150, 162, 201, 310, 331, 355, 359, 440, 457, 504, 535, 590, 696, 759, 804, 850, 909, 958, 979, 1013, 1116, 1174, 1185, 1200, 1223, 1238, 1300, 1339, 1376, 1444, 1455, 1483, 1499, 1504, 1771, 1782, 1806, 2300, 3061, 3071, 3071, 3132, 3141, 3157, 3195
Zero-point energy: 85.5 kcal/mol
Entropy at 298.15 K (vibrations below 60 cm^-1 counted as 60): 473.2 J/(mol K)
Rotational constants (GHz): 1.793, 0.520, 0.479

19
COC(=O)C(=O)CC(=O)CC#N
H 0.102 1.917 -0.264
H -2.374 -2.158 -1.933
C 0.069 1.408 0.700
O -2.122 0.836 1.517
H 3.327 0.188 0.361
O -2.270 -1.376 -0.013
C 2.465 0.706 -0.052
O -0.341 -0.757 -0.994
C 2.770 2.114 -0.285
C -1.197 0.588 0.795
H -1.447 -3.125 -0.769
H 0.055 2.158 1.489
H -3.228 -3.038 -0.632
O 1.292 -0.352 1.723
H 2.193 0.240 -1.001
C -2.327 -2.502 -0.904
C -1.218 -0.602 -0.176
N 2.973 3.241 -0.446
C 1.278 0.512 0.883

C=C[C@H](Cl)S/C=C/Cl, C5H6Cl2S

Vibrational wavenumbers, cm⁻¹: 34, 50, 90, 119, 211, 247, 264, 294, 347, 409, 520, 580, 746, 778, 800, 832, 862, 938, 956, 965, 1008, 1092, 1215, 1221, 1270, 1302, 1322, 1446, 1616, 1690, 3094, 3158, 3170, 3189, 3223, 3258
Zero-point energy: 60.5 kcal/mol
Entropy at 298.15 K (vibrations below 60 cm^-1 counted as 60): 416.0 J/(mol K)
Rotational constants (GHz): 1.741, 0.604, 0.587

14
C=C[C@H](Cl)S/C=C/Cl
Cl 0.620 -3.702 -1.053
Cl 1.508 1.457 -0.896
H -1.523 1.361 1.248
H -0.686 -1.439 0.114
H 2.237 -2.433 0.149
C 0.363 -1.454 0.376
H 0.850 2.063 1.259
C 1.182 -2.403 -0.073
C -0.937 1.351 0.336
H -0.972 1.369 -1.771
C -1.536 1.382 -0.850
C 0.535 1.266 0.587
H -2.613 1.429 -0.913
S 0.971 -0.246 1.487

CC(C)(C)[C@H](N)c1nnc(CNC(=O)N2CCCCCC[C@@H]2O)[nH]1, C16H30N6O2

Vibrational wavenumbers, cm⁻¹: 15, 21, 31, 45, 60, 74, 83, 98, 113, 148, 179, 191, 199, 209, 218, 238, 245, 256, 269, 277, 287, 294, 295, 302, 312, 324, 326, 364, 368, 386, 394, 411, 420, 461, 476, 498, 509, 532, 555, 575, 616, 668, 682, 699, 739, 760, 765, 785, 789, 792, 818, 830, 856, 886, 901, 904, 931, 952, 955, 960, 966, 989, 1008, 1019, 1034, 1040, 1045, 1046, 1058, 1062, 1065, 1093, 1107, 1122, 1131, 1141, 1168, 1175, 1187, 1195, 1209, 1228, 1248, 1256, 1276, 1279, 1288, 1295, 1301, 1321, 1339, 1356, 1364, 1374, 1379, 1395, 1396, 1400, 1402, 1402, 1405, 1410, 1411, 1427, 1428, 1449, 1466, 1473, 1478, 1482, 1485, 1489, 1494, 1495, 1499, 1500, 1506, 1508, 1514, 1516, 1530, 1540, 1561, 1589, 1674, 1705, 3016, 3019, 3024, 3024, 3027, 3028, 3033, 3034, 3039, 3044, 3063, 3068, 3074, 3084, 3087, 3089, 3091, 3096, 3107, 3108, 3111, 3120, 3123, 3134, 3145, 3493, 3563, 3570, 3578, 3825
Zero-point energy: 299.3 kcal/mol
Entropy at 298.15 K (vibrations below 60 cm^-1 counted as 60): 686.6 J/(mol K)
Rotational constants (GHz): 0.503, 0.103, 0.096

54
CC(C)(C)[C@H](N)c1nnc(CNC(=O)N2CCCCCC[C@@H]2O)[nH]1
O 0.360 -0.000 -1.191
H -5.153 1.645 -0.880
C -2.135 1.496 1.683
N 1.811 1.318 -0.020
H 1.407 3.332 0.259
H -5.938 -0.071 2.296
H -3.160 -0.341 1.535
H 1.290 -1.986 -2.792
C -0.304 2.274 0.834
C -5.707 0.143 1.256
H -5.405 -0.787 0.770
C 3.227 -2.923 -2.825
N -1.246 1.307 0.671
C -4.601 1.191 1.153
H -4.287 3.254 1.768
H -5.910 2.901 1.161
H 3.777 -3.687 -2.267
H 4.587 -1.648 -3.914
N 2.355 -0.882 -0.551
C 3.655 -0.647 0.005
H 4.379 -0.570 1.831
H 0.558 2.565 -1.088
C -5.082 2.509 1.754
N -3.660 0.534 3.347
C -4.251 1.399 -0.319
C -3.362 0.662 1.923
N -1.761 2.517 2.416
C 1.831 -2.234 -0.751
H -2.945 -0.033 3.783
H 0.799 -2.230 -0.404
H 3.971 0.343 -0.336
H -3.540 2.214 -0.456
H 5.928 -2.263 -2.055
C 5.159 -1.508 -1.876
H 3.427 -0.778 -2.945
H 2.365 1.223 0.818
H 4.359 -2.667 -0.220
H 2.385 -2.912 -0.104
H -6.609 0.502 0.759
H -5.440 2.365 2.772
C 4.705 -1.655 -0.426
C 4.080 -1.652 -2.948
H -1.200 0.600 -0.050
O 3.507 -0.620 1.431
H -3.568 1.449 3.774
N -0.589 3.016 1.873
H -3.826 0.493 -0.758
H 5.574 -1.496 0.218
C 1.852 -2.709 -2.197
C 0.880 2.436 -0.056
H 3.067 -3.341 -3.819
H 5.650 -0.539 -1.994
H 1.296 -3.649 -2.235
C 1.438 0.138 -0.614

COCC(=O)CP(C)(C)=O, C6H13O3P

Vibrational wavenumbers, cm⁻¹: 39, 44, 81, 100, 140, 173, 175, 200, 211, 227, 261, 304, 341, 360, 391, 481, 511, 569, 688, 728, 750, 800, 829, 866, 899, 934, 955, 1005, 1014, 1106, 1168, 1187, 1208, 1236, 1244, 1263, 1290, 1328, 1340, 1400, 1432, 1456, 1459, 1464, 1466, 1474, 1491, 1505, 1517, 1767, 3005, 3012, 3044, 3046, 3064, 3073, 3083, 3138, 3142, 3143, 3144, 3144, 3148
Zero-point energy: 118.7 kcal/mol
Entropy at 298.15 K (vibrations below 60 cm^-1 counted as 60): 468.8 J/(mol K)
Rotational constants (GHz): 1.537, 0.869, 0.669

23
COCC(=O)CP(C)(C)=O
H -0.317 1.093 3.005
O 0.506 1.047 -1.079
C -1.954 0.079 -1.843
H -0.153 -2.327 -2.351
H -2.482 -0.863 -1.990
O -2.201 -0.001 1.663
H 3.246 0.698 1.870
H -0.027 1.736 1.367
H 1.445 -1.651 -1.957
P -0.288 -0.191 -1.225
H -1.267 -1.869 0.218
H 0.437 -1.480 0.641
H 0.522 -0.995 -3.317
O 1.277 0.254 1.966
H 2.272 1.912 2.722
C 2.299 1.229 1.869
H 2.192 1.792 0.940
C -1.026 -0.103 1.387
H -2.503 0.685 -1.124
C -0.531 -1.077 0.349
H -1.892 0.616 -2.787
C -0.002 0.834 1.990
C 0.445 -1.418 -2.316

COc1ccc([C@H](O)[C@H](O)CCCO)cc1, C12H18O4

Vibrational wavenumbers, cm⁻¹: 34, 40, 53, 81, 95, 111, 157, 171, 180, 223, 241, 257, 262, 294, 317, 330, 370, 414, 426, 442, 464, 501, 526, 549, 564, 591, 642, 681, 731, 769, 791, 830, 839, 866, 879, 921, 941, 959, 979, 1008, 1026, 1031, 1083, 1102, 1111, 1122, 1133, 1149, 1183, 1191, 1198, 1213, 1224, 1232, 1249, 1269, 1286, 1296, 1308, 1334, 1341, 1360, 1369, 1390, 1416, 1429, 1441, 1453, 1457, 1480, 1483, 1492, 1506, 1518, 1528, 1557, 1631, 1667, 3000, 3014, 3020, 3024, 3038, 3044, 3065, 3086, 3088, 3096, 3156, 3166, 3204, 3206, 3221, 3770, 3798, 3863
Zero-point energy: 182.5 kcal/mol
Entropy at 298.15 K (vibrations below 60 cm^-1 counted as 60): 538.8 J/(mol K)
Rotational constants (GHz): 0.974, 0.244, 0.225

34
COc1ccc([C@H](O)[C@H](O)CCCO)cc1
H 0.035 3.473 -3.505
C 0.329 -1.682 2.322
C -1.036 -0.275 0.898
C -0.508 -1.516 1.217
O -2.058 0.728 -2.515
H -2.778 -1.128 -1.638
H -0.759 -2.368 0.602
O -2.381 -1.307 -0.780
H 2.613 -2.294 3.769
H -0.877 1.653 -1.096
C 1.978 -1.898 4.563
H 1.763 2.003 -4.099
C 0.143 -0.098 -1.842
C 1.079 1.823 -3.268
H -2.734 0.588 -0.054
H 2.572 -1.738 5.456
H -0.087 -1.163 -1.902
C 0.644 -0.587 3.118
H -1.707 1.383 -3.128
H -1.139 1.788 1.497
O 1.449 -0.634 4.215
H 0.875 0.025 -1.041
H 0.357 1.505 3.449
O -0.144 2.533 -3.497
C -0.720 0.814 1.716
H 1.552 2.177 -2.347
C 0.759 0.346 -3.167
H 1.686 -0.209 -3.318
C -1.129 0.645 -1.442
C -1.892 -0.062 -0.319
H 0.101 0.086 -3.998
H 0.719 -2.663 2.545
C 0.113 0.668 2.811
H 1.182 -2.613 4.779

CS(=O)(=O)C[C@H](B(O)O)C(=O)O, C4H9BO6S

Vibrational wavenumbers, cm⁻¹: 34, 43, 69, 93, 108, 171, 195, 217, 244, 255, 324, 370, 385, 425, 482, 502, 532, 557, 579, 618, 652, 714, 728, 746, 788, 837, 874, 947, 982, 988, 1032, 1081, 1126, 1164, 1173, 1184, 1227, 1284, 1351, 1353, 1364, 1375, 1412, 1458, 1464, 1464, 1467, 1777, 3019, 3062, 3086, 3152, 3168, 3176, 3736, 3768, 3851
Zero-point energy: 97.5 kcal/mol
Entropy at 298.15 K (vibrations below 60 cm^-1 counted as 60): 474.4 J/(mol K)
Rotational constants (GHz): 1.248, 0.565, 0.456

21
CS(=O)(=O)C[C@H](B(O)O)C(=O)O
C 0.202 -1.962 2.565
H -0.511 -2.429 3.240
O -1.526 -2.056 0.625
H 0.972 -1.244 -0.181
O -1.261 2.570 -1.097
B 0.476 0.425 -2.218
H 1.753 -0.491 -3.341
S -0.767 -1.094 1.372
O 1.414 -0.531 -2.444
O -1.448 -0.021 2.036
C -0.253 0.431 -0.793
H -0.186 3.216 0.783
H 1.143 0.190 0.862
C -0.556 1.853 -0.423
H -0.525 1.934 -2.881
H 0.796 -2.719 2.061
H 0.825 -1.254 3.104
O 0.145 1.308 -3.185
O 0.083 2.295 0.666
H -1.227 -0.019 -1.023
C 0.449 -0.404 0.271